# Reaction energies, calculated (isolated molecules, 298.15 K, from a machine-learned potential, ±0.8 kcal/mol)

reaction	heat of reaction (kcal/mol)
CC(=O)C1CCN(S(C)(=O)=O)C1 + [H][H] (hydrogen) → CC(O)C1CCN(S(C)(=O)=O)C1	-14.0
CC(=O)C1CCN(S(C)(=O)=O)C1 + CO (methanol) → COC(C)(O)C1CCN(S(C)(=O)=O)C1	-8.3
CC(=O)C1CCN(S(C)(=O)=O)C1 + ClCl (chlorine) → CC(=O)C1CN(S(C)(=O)=O)CC1Cl + Cl (hydrogen chloride)	-29.1
CC(=O)C1CCN(S(C)(=O)=O)C1 + NO (hydroxylamine) → CC(=NO)C1CCN(S(C)(=O)=O)C1 + O (water)	-10.4